Vibrations, calculated (isolated molecules, harmonic)

Cc1cccc2ncnc(C(C)(C)C)c12, C13H16N2:

Vibrational wavenumbers, cm⁻¹: 51, 91, 126, 153, 170, 205, 226, 239, 269, 288, 306, 321, 325, 358, 427, 458, 484, 494, 497, 523, 548, 556, 610, 636, 701, 775, 793, 827, 842, 865, 914, 946, 951, 956, 975, 977, 998, 1015, 1047, 1051, 1056, 1071, 1113, 1160, 1189, 1216, 1241, 1250, 1269, 1296, 1318, 1357, 1366, 1400, 1403, 1426, 1434, 1439, 1474, 1481, 1488, 1496, 1499, 1508, 1512, 1518, 1533, 1539, 1584, 1610, 1651, 3038, 3042, 3045, 3053, 3105, 3107, 3115, 3121, 3149, 3159, 3177, 3178, 3184, 3190, 3197, 3216
Zero-point energy: 693.6 kJ/mol
Entropy at 298.15 K (vibrations below 60 cm^-1 counted as 60): 472.3 J/(mol K)
Rotational constants (GHz): 0.930, 0.577, 0.404

O=C(c1nscc1C(F)(F)F)[C@@H]1CC[C@@H](CCO)[C@@H]2CC[C@H]2S1, C15H18F3NO2S2:

Vibrational wavenumbers, cm⁻¹: 9, 23, 26, 39, 60, 76, 86, 123, 134, 144, 154, 179, 189, 205, 210, 216, 240, 262, 278, 299, 312, 324, 367, 375, 380, 419, 440, 446, 490, 500, 512, 544, 562, 578, 592, 631, 682, 698, 740, 752, 784, 789, 798, 834, 841, 867, 873, 884, 909, 914, 942, 951, 979, 991, 1022, 1026, 1028, 1060, 1070, 1087, 1102, 1109, 1124, 1142, 1175, 1176, 1180, 1198, 1213, 1217, 1218, 1231, 1244, 1253, 1262, 1266, 1268, 1286, 1300, 1305, 1315, 1324, 1340, 1362, 1375, 1396, 1399, 1400, 1426, 1456, 1464, 1476, 1488, 1490, 1507, 1508, 1532, 1567, 1750, 3009, 3013, 3018, 3024, 3035, 3039, 3054, 3063, 3066, 3068, 3069, 3077, 3097, 3111, 3124, 3138, 3256, 3857
Zero-point energy: 836.9 kJ/mol
Entropy at 298.15 K (vibrations below 60 cm^-1 counted as 60): 649.0 J/(mol K)
Rotational constants (GHz): 0.467, 0.107, 0.100

C[C@@](NN/C=N/O)(c1nnns1)c1onnc1Cl, C6H7ClN8O2S:

Vibrational wavenumbers, cm⁻¹: 32, 46, 52, 60, 79, 106, 121, 174, 179, 226, 231, 250, 259, 282, 297, 324, 328, 369, 382, 405, 462, 513, 549, 555, 616, 625, 637, 682, 688, 705, 722, 747, 775, 794, 848, 927, 950, 996, 1000, 1015, 1038, 1069, 1083, 1105, 1167, 1186, 1223, 1241, 1262, 1286, 1299, 1359, 1413, 1418, 1450, 1476, 1491, 1499, 1503, 1551, 1614, 1716, 3057, 3145, 3157, 3167, 3455, 3578, 3845
Zero-point energy: 429.8 kJ/mol
Entropy at 298.15 K (vibrations below 60 cm^-1 counted as 60): 551.2 J/(mol K)
Rotational constants (GHz): 0.570, 0.298, 0.269

C[C@@](NN/C=N\O)(c1nnns1)c1onnc1Cl, C6H7ClN8O2S:

Vibrational wavenumbers, cm⁻¹: 19, 30, 45, 55, 63, 73, 147, 155, 190, 212, 226, 248, 268, 279, 293, 345, 357, 372, 397, 429, 477, 548, 566, 585, 606, 629, 663, 671, 686, 690, 713, 737, 753, 832, 878, 908, 922, 932, 961, 994, 1046, 1076, 1095, 1166, 1175, 1190, 1222, 1263, 1274, 1290, 1308, 1341, 1346, 1413, 1426, 1454, 1480, 1494, 1510, 1537, 1608, 1733, 3057, 3144, 3153, 3235, 3502, 3537, 3860
Zero-point energy: 430.0 kJ/mol
Entropy at 298.15 K (vibrations below 60 cm^-1 counted as 60): 555.5 J/(mol K)
Rotational constants (GHz): 0.471, 0.264, 0.224

C=C(C1CCC1)C1CC1, C9H14:

Vibrational wavenumbers, cm⁻¹: 52, 64, 150, 152, 213, 306, 319, 414, 461, 608, 648, 712, 758, 787, 796, 826, 842, 910, 913, 937, 939, 952, 963, 983, 1048, 1054, 1062, 1081, 1115, 1135, 1140, 1197, 1204, 1218, 1242, 1249, 1260, 1263, 1275, 1286, 1371, 1432, 1452, 1472, 1483, 1491, 1515, 1518, 1695, 3028, 3055, 3063, 3068, 3115, 3120, 3134, 3142, 3145, 3152, 3156, 3231, 3238, 3246
Zero-point energy: 543.4 kJ/mol
Entropy at 298.15 K (vibrations below 60 cm^-1 counted as 60): 392.4 J/(mol K)
Rotational constants (GHz): 3.557, 0.973, 0.850

C#CC=C=O, C4H2O:

Vibrational wavenumbers, cm⁻¹: 133, 357, 373, 511, 556, 575, 651, 687, 976, 1137, 1391, 2171, 2201, 3209, 3466
Zero-point energy: 110.0 kJ/mol
Entropy at 298.15 K (vibrations below 60 cm^-1 counted as 60): 297.3 J/(mol K)
Rotational constants (GHz): 28.093, 2.768, 2.520